## Acidities (calculated, isolated molecules, 298.15 K, ±2 kJ/mol)

### C=Cc1ccc(S)c(Cc2ccccc2)c1

ion formed: atom, deprotonation enthalpy (kJ/mol)
C=Cc1ccc([S-])c(Cc2ccccc2)c1: S, 1393.4

### CC(=O)Nc1cc(C2CC2)ccc1N

CC(=O)[N-]c1cc(C2CC2)ccc1N: N, 1449.8
CC(=O)Nc1cc(C2CC2)ccc1[NH-]: N, 1479.3
[CH2-]C(=O)Nc1cc(C2CC2)ccc1N: C, 1529.3

### CC(=O)Nc1cc(CN)ccc1C=O

CC(=O)[N-]c1cc(CN)ccc1C=O: N, 1437.3
[CH2-]C(=O)Nc1cc(CN)ccc1C=O: C, 1516.5

### CC(=O)Nc1cc(CO)ccc1C(N)=O

CC(=O)[N-]c1cc(CO)ccc1C(N)=O: N, 1403.6
CC(=O)Nc1cc(CO)ccc1C([NH-])=O: N, 1420.8
CC(=O)Nc1cc(C[O-])ccc1C(N)=O: O, 1522.4
[CH2-]C(=O)Nc1cc(CO)ccc1C(N)=O: C, 1524.9